A relaxed molecule, computed positions (Å). Atoms in no particular order

| atom | x (Å) | y (Å) | z (Å) |
| --- | --- | --- | --- |
| H1 | 0.338 | -1.461 | 1.234 |
| H2 | 2.029 | 0.198 | -2.845 |
| C3 | 1.608 | -1.162 | -1.150 |
| C4 | -1.698 | 0.662 | -0.339 |
| H5 | -2.703 | 0.558 | -0.757 |
| C6 | 2.245 | -0.786 | -2.455 |
| C7 | -2.681 | 1.368 | 1.830 |
| H8 | 1.336 | -2.206 | -1.036 |
| H9 | 1.654 | -0.321 | 1.452 |
| H10 | 2.380 | -1.553 | -3.203 |
| H11 | 0.031 | 1.555 | 1.614 |
| C12 | -0.734 | -0.286 | -1.043 |
| C13 | 0.647 | -0.427 | 1.044 |
| C14 | -1.723 | 0.410 | 1.167 |
| H15 | 1.055 | 0.818 | -0.646 |
| H16 | -2.336 | 2.399 | 1.727 |
| C17 | 0.677 | -0.197 | -0.465 |
| H18 | -0.706 | -0.077 | -2.114 |
| F19 | -2.778 | 1.099 | 3.191 |
| H20 | 3.772 | -1.689 | -1.109 |
| H21 | -1.092 | -1.314 | -0.930 |
| H22 | -0.338 | 0.329 | 2.818 |
| H23 | -1.384 | 1.696 | -0.520 |
| H24 | -2.092 | -0.607 | 1.342 |
| H25 | -3.683 | 1.282 | 1.409 |
| C26 | 3.079 | -0.869 | -1.203 |
| C27 | -0.316 | 0.523 | 1.746 |
| H28 | 3.412 | 0.061 | -0.765 |

Bonds of each atom but hydrogen, with their lengths:
C3: C6 1.500, H8 1.085, C17 1.506, C26 1.501
C4: H5 1.093, C12 1.524, C14 1.527, H23 1.096
C6: H2 1.080, C3 1.500, H10 1.080, C26 1.507
C7: C14 1.508, H16 1.092, F19 1.391, H25 1.090
C12: C4 1.524, C17 1.527, H18 1.092, H21 1.094
C13: H1 1.096, H9 1.092, C17 1.527, C27 1.524
C14: C4 1.527, C7 1.508, H24 1.096, C27 1.526
C17: C3 1.506, C12 1.527, C13 1.527, H15 1.098
F19: C7 1.391
C26: C3 1.501, C6 1.507, H20 1.078, H28 1.081
C27: H11 1.097, C13 1.524, C14 1.526, H22 1.090

C17 [C@H]: H15, C3, C13 anticlockwise seen from C12

SMILES: FC[C@H]1CC[C@H](C2CC2)CC1

Atoms in the order of the SMILES: F19, C7, C14, C4, C12, C17, C3, C26, C6, C13, C27